# Molecules in contact (calculated, gas phase, best geometry found, against the relaxed molecules far apart, ±0.004 eV)

{"pair": "[SiH3]OCBr with ethylene oxide (C1CO1)", "binding_energy_ev": 0.355}